# Conformers, computed (isolated molecules, atoms numbered as in the SMILES, hydrogens last, machine-learned potential, ±0.4 kJ/mol)

## COC(=O)[C@@H]1C[C@@H]1C(=O)OC

| conformer | shape | relative energy (kJ/mol) |
| --- | --- | --- |
| 1 | C1-O2-C3-O4 -7°; O2-C3-C5-C6 -30°; C6-C7-C8-O9 -31°; C7-C8-O10-C11 179° | 0.00 |
| 2 | C1-O2-C3-O4 0°; O2-C3-C5-C6 -149°; C6-C7-C8-O9 37°; C7-C8-O10-C11 179° | 0.55 |
| 3 | C1-O2-C3-O4 -3°; O2-C3-C5-C6 31°; C6-C7-C8-O9 -153°; C7-C8-O10-C11 -178° | 6.19 |

## CCCSC#Cc1cccc(C[C@H]2CCC[C@H](NC(C)=O)CC2)c1

| conformer | shape | relative energy (kJ/mol) |
| --- | --- | --- |
| 1 | C1-C2-C3-S4 179°; C2-C3-S4-C5 -65°; C10-C11-C12-C13 72°; C11-C12-C13-C14 64°; C16-C17-N18-C19 157° | 0.00 |
| 2 | C1-C2-C3-S4 -63°; C2-C3-S4-C5 -61°; C10-C11-C12-C13 74°; C11-C12-C13-C14 56°; C16-C17-N18-C19 152° | 2.79 |
| 3 | C1-C2-C3-S4 -64°; C2-C3-S4-C5 -63°; C10-C11-C12-C13 -90°; C11-C12-C13-C14 -62°; C16-C17-N18-C19 159° | 2.96 |
| 4 | C1-C2-C3-S4 62°; C2-C3-S4-C5 60°; C10-C11-C12-C13 -72°; C11-C12-C13-C14 176°; C16-C17-N18-C19 75° | 3.01 |
| 5 | C1-C2-C3-S4 -66°; C2-C3-S4-C5 -179°; C10-C11-C12-C13 -107°; C11-C12-C13-C14 57°; C16-C17-N18-C19 152° | 7.47 |